# Electron affinities of radicals (calculated, isolated molecules, 298.15 K, ±2 kJ/mol)

| radical | anion | electron affinity (kJ/mol) |
| --- | --- | --- |
| N#C[CH]OC(=O)NCC1CC1 | N#C[CH-]OC(=O)NCC1CC1 | 147.5 |
| COC(=O)[C]1CC(S(C)(=O)=O)CO1 | COC(=O)[C-]1CC(S(C)(=O)=O)CO1 | 156.7 |
| COC(=O)C1C[C](S(C)(=O)=O)CO1 | COC(=O)C1C[C-](S(C)(=O)=O)CO1 | 220.3 |
| N#Cc1ccc(C=CC(=O)[CH]C2CC2)cc1 | N#Cc1ccc(C=CC(=O)[CH-]C2CC2)cc1 | 223.7 |
| [O]Cc1cccnc1F | [O-]Cc1cccnc1F | 238.5 |
| [CH2]S(=O)(=O)C1COC(C(=O)OC)C1 | [CH2-]S(=O)(=O)C1COC(C(=O)OC)C1 | 239.7 |
| N#CCOC(=O)[N]CC1CC1 | N#CCOC(=O)[N-]CC1CC1 | 307.1 |
| [C]#Cn1nnc(Br)n1 | [C-]#Cn1nnc(Br)n1 | 400.4 |